Bond lengths and angles (computed, gas phase, atoms numbered as in the SMILES, hydrogens last)

**C=C[C@@H](CC#N)C[C@H](C=C)CN**

bond: length (Å)
C1=C2: 1.332
C2-C3: 1.502
C3-C4: 1.530
C4-C5: 1.463
C5#N6: 1.156
C3-C7: 1.534
C7-C8: 1.532
C8-C9: 1.500
C9=C10: 1.333
C8-C11: 1.534
C11-N12: 1.462
C1-H13: 1.080
C1-H14: 1.081
C2-H15: 1.085
C3-H16: 1.094
C4-H17: 1.091
C4-H18: 1.089
C7-H19: 1.091
C7-H20: 1.094
C8-H21: 1.094
C9-H22: 1.086
C10-H23: 1.080
C10-H24: 1.083
C11-H25: 1.091
C11-H26: 1.095
N12-H27: 1.010
N12-H28: 1.011

angle: value (degrees)
C1-C2-C3: 127.0
C2-C3-C4: 113.7
C2-C3-C7: 109.0
C4-C3-C7: 110.7
C3-C4-C5: 113.2
C4-C5-N6: 178.8
C3-C7-C8: 115.5
C7-C8-C9: 111.5
C7-C8-C11: 110.1
C9-C8-C11: 110.9
C8-C9-C10: 124.5
C8-C11-N12: 111.4

**C=C[C@H](CN)C[C@H](C=C)CC(=O)O**

bond: length (Å)
C1=C2: 1.332
C2-C3: 1.499
C3-C4: 1.531
C4-N5: 1.462
C3-C6: 1.530
C6-C7: 1.536
C7-C8: 1.502
C8=C9: 1.333
C7-C10: 1.521
C10-C11: 1.503
C11=O12: 1.204
C11-O13: 1.350
C1-H14: 1.083
C1-H15: 1.080
C2-H16: 1.087
C3-H17: 1.095
C4-H18: 1.095
C4-H19: 1.092
N5-H20: 1.012
N5-H21: 1.011
C6-H22: 1.094
C6-H23: 1.091
C7-H24: 1.093
C8-H25: 1.084
C9-H26: 1.080
C9-H27: 1.081
C10-H28: 1.091
C10-H29: 1.093
O13-H30: 0.965

angle: value (degrees)
C1-C2-C3: 124.8
C2-C3-C4: 109.7
C2-C3-C6: 111.0
C4-C3-C6: 110.5
C3-C4-N5: 110.9
C3-C6-C7: 114.8
C6-C7-C8: 110.9
C6-C7-C10: 110.0
C8-C7-C10: 112.6
C7-C8-C9: 126.6
C7-C10-C11: 112.8
C10-C11-O12: 126.4
C10-C11-O13: 111.4
O12-C11-O13: 122.2

**C=C[C@@H](CC(=O)O)C[C@H](C=C)CN**

bond: length (Å)
C1=C2: 1.332
C2-C3: 1.500
C3-C4: 1.545
C4-C5: 1.503
C5=O6: 1.204
C5-O7: 1.354
C3-C8: 1.532
C8-C9: 1.530
C9-C10: 1.498
C10=C11: 1.332
C9-C12: 1.530
C12-N13: 1.462
C1-H14: 1.080
C1-H15: 1.083
C2-H16: 1.084
C3-H17: 1.093
C4-H18: 1.088
C4-H19: 1.087
O7-H20: 0.966
C8-H21: 1.092
C8-H22: 1.094
C9-H23: 1.094
C10-H24: 1.087
C11-H25: 1.081
C11-H26: 1.083
C12-H27: 1.093
C12-H28: 1.096
N13-H29: 1.011
N13-H30: 1.012

angle: value (degrees)
C1-C2-C3: 123.7
C2-C3-C4: 111.2
C2-C3-C8: 110.2
C4-C3-C8: 112.3
C3-C4-C5: 112.0
C4-C5-O6: 125.6
C4-C5-O7: 112.6
O6-C5-O7: 121.8
C3-C8-C9: 114.7
C8-C9-C10: 111.0
C8-C9-C12: 110.6
C10-C9-C12: 110.0
C9-C10-C11: 124.9
C9-C12-N13: 110.5

**C=C[C@H](CN)C[C@H](C=C)COC**

bond: length (Å)
C1=C2: 1.332
C2-C3: 1.498
C3-C4: 1.530
C4-N5: 1.462
C3-C6: 1.530
C6-C7: 1.528
C7-C8: 1.498
C8=C9: 1.333
C7-C10: 1.532
C10-O11: 1.412
O11-C12: 1.409
C1-H13: 1.081
C1-H14: 1.083
C2-H15: 1.088
C3-H16: 1.096
C4-H17: 1.093
C4-H18: 1.095
N5-H19: 1.011
N5-H20: 1.012
C6-H21: 1.093
C6-H22: 1.092
C7-H23: 1.093
C8-H24: 1.087
C9-H25: 1.081
C9-H26: 1.083
C10-H27: 1.091
C10-H28: 1.097
C12-H29: 1.093
C12-H30: 1.086
C12-H31: 1.095

angle: value (degrees)
C1-C2-C3: 125.0
C2-C3-C4: 110.0
C2-C3-C6: 110.8
C4-C3-C6: 110.7
C3-C4-N5: 110.6
C3-C6-C7: 113.6
C6-C7-C8: 111.4
C6-C7-C10: 110.6
C8-C7-C10: 108.6
C7-C8-C9: 124.7
C7-C10-O11: 114.2
C10-O11-C12: 112.9

**C=C[C@@H](CN)C[C@H](C=C)COC**

bond: length (Å)
C1=C2: 1.333
C2-C3: 1.496
C3-C4: 1.538
C4-N5: 1.455
C3-C6: 1.529
C6-C7: 1.533
C7-C8: 1.500
C8=C9: 1.332
C7-C10: 1.522
C10-O11: 1.412
O11-C12: 1.407
C1-H13: 1.081
C1-H14: 1.083
C2-H15: 1.088
C3-H16: 1.095
C4-H17: 1.091
C4-H18: 1.093
N5-H19: 1.013
N5-H20: 1.012
C6-H21: 1.091
C6-H22: 1.094
C7-H23: 1.094
C8-H24: 1.085
C9-H25: 1.083
C9-H26: 1.080
C10-H27: 1.097
C10-H28: 1.097
C12-H29: 1.095
C12-H30: 1.086
C12-H31: 1.094

angle: value (degrees)
C1-C2-C3: 125.4
C2-C3-C4: 110.2
C2-C3-C6: 111.3
C4-C3-C6: 109.4
C3-C4-N5: 116.1
C3-C6-C7: 115.0
C6-C7-C8: 110.1
C6-C7-C10: 111.8
C8-C7-C10: 110.8
C7-C8-C9: 124.1
C7-C10-O11: 109.2
C10-O11-C12: 111.4

**C=C[C@H](CN)C[C@H](C=C)[N+](=O)[O-]**

bond: length (Å)
C1=C2: 1.333
C2-C3: 1.501
C3-C4: 1.532
C4-N5: 1.462
C3-C6: 1.530
C6-C7: 1.526
C7-C8: 1.495
C8=C9: 1.331
C7-N10: 1.510
N10=O11: 1.221
N10-O12: 1.220
C1-H13: 1.080
C1-H14: 1.083
C2-H15: 1.086
C3-H16: 1.094
C4-H17: 1.091
C4-H18: 1.095
N5-H19: 1.011
N5-H20: 1.010
C6-H21: 1.091
C6-H22: 1.091
C7-H23: 1.086
C8-H24: 1.083
C9-H25: 1.082
C9-H26: 1.080

angle: value (degrees)
C1-C2-C3: 124.5
C2-C3-C4: 111.0
C2-C3-C6: 111.0
C4-C3-C6: 110.3
C3-C4-N5: 111.4
C3-C6-C7: 111.8
C6-C7-C8: 113.3
C6-C7-N10: 107.4
C8-C7-N10: 108.7
C7-C8-C9: 122.6
C7-N10-O11: 117.1
C7-N10-O12: 117.6
O11-N10-O12: 125.3